**Electron affinities of radicals, calculated (isolated molecules, 298.15 K, ±0.02 eV)**

radical            anion               electron affinity (eV)
[C]#CCCCCSC        [C-]#CCCCCSC        3.111
C=C(C)CC(C[NH])OC  C=C(C)CC(C[NH-])OC  0.964